One bond to hydrogen stretched or pressed, computed positions (Å) and forces (eV/Å, ±0.009). Atoms in the order of the SMILES, hydrogens last

molecule                                bond     relaxed length (Å)  length (Å)  force on H, away from its neighbour (eV/Å)  energy above the relaxed shape (eV)
COc1ccc(C[C@@H](N)F)cc1                 C12–H24  1.079               1.402       -4.866                                      1.058
O=C(O)C[C@@H]1C[C@@H]1/C=C\[C@@H]1CO1   C9–H21   1.084               1.300       -4.117                                      0.546
C[Si](C)(C)[C@@H]1C=CCC[C@H]1OC(F)(F)F  C3–H20   1.090               1.418       -4.464                                      0.987

COc1ccc(C[C@@H](N)F)cc1

Positions:
C1 1.728 0.815 -3.626
O2 1.904 -0.213 -2.672
C3 1.002 -0.271 -1.657
C4 1.204 -1.287 -0.722
C5 0.335 -1.426 0.348
C6 -0.755 -0.564 0.515
C7 -1.667 -0.698 1.702
C8 -1.326 0.265 2.828
N9 0.029 0.180 3.212
F10 -1.669 1.567 2.389
C11 -0.942 0.440 -0.428
C12 -0.078 0.595 -1.511
H13 1.776 1.800 -3.158
H14 2.543 0.710 -4.334
H15 0.776 0.709 -4.149
H16 2.044 -1.954 -0.853
H17 0.501 -2.215 1.069
H18 -1.607 -1.709 2.105
H19 -2.701 -0.514 1.413
H20 -1.960 0.087 3.695
H21 0.248 0.834 3.947
H22 0.643 0.340 2.424
H23 -1.771 1.125 -0.316
H24 -0.314 1.623 -2.435

Forces:
C1 0.060 -0.005 -0.089
O2 0.024 0.013 -0.013
C3 0.003 0.255 -0.322
C4 -0.098 0.031 0.085
C5 -0.002 -0.008 0.009
C6 0.098 -0.063 -0.045
C7 -0.008 -0.012 0.010
C8 -0.007 0.004 0.020
N9 -0.013 -0.001 -0.030
F10 0.004 -0.009 0.001
C11 -0.088 0.301 -0.232
C12 -0.798 3.040 -2.628
H13 0.009 -0.021 -0.021
H14 0.010 -0.028 0.016
H15 0.037 0.013 0.006
H16 0.006 0.012 -0.024
H17 0.003 0.003 -0.007
H18 -0.001 0.013 -0.010
H19 -0.002 0.005 -0.002
H20 0.004 0.006 -0.010
H21 0.005 0.005 0.011
H22 0.005 0.001 0.013
H23 -0.014 -0.009 0.020
H24 0.764 -3.549 3.241

O=C(O)C[C@@H]1C[C@@H]1/C=C\[C@@H]1CO1

Positions:
O1 1.874 1.645 -0.062
C2 0.850 1.678 -0.696
O3 -0.136 2.555 -0.448
C4 0.521 0.740 -1.831
C5 1.019 -0.645 -1.518
C6 0.339 -1.844 -2.100
C7 0.194 -1.555 -0.630
C8 -1.130 -1.118 -0.106
C9 -1.327 -0.378 0.991
C10 -0.260 0.157 1.852
C11 -0.520 0.469 3.260
O12 -0.471 1.516 2.296
H13 0.105 3.016 0.369
H14 1.009 1.124 -2.729
H15 -0.552 0.751 -2.007
H16 2.088 -0.710 -1.375
H17 -0.537 -1.664 -2.711
H18 0.943 -2.685 -2.405
H19 0.771 -2.185 0.034
H20 -2.005 -1.437 -0.660
H21 -2.539 -0.064 1.341
H22 0.763 -0.041 1.559
H23 0.303 0.455 3.965
H24 -1.504 0.271 3.668

Forces:
O1 0.006 -0.009 0.001
C2 -0.030 0.038 0.011
O3 0.022 -0.022 -0.003
C4 0.010 0.012 -0.009
C5 0.000 0.008 0.001
C6 -0.009 -0.009 -0.016
C7 0.039 0.003 0.047
C8 -0.277 0.039 0.045
C9 -3.400 0.838 0.942
C10 -0.259 0.129 0.111
C11 0.010 0.010 0.034
O12 0.038 -0.020 -0.005
H13 -0.001 -0.005 -0.013
H14 0.000 -0.006 0.007
H15 -0.006 0.000 0.003
H16 0.003 0.003 0.002
H17 0.011 -0.005 0.007
H18 -0.011 0.010 0.005
H19 -0.003 0.008 -0.004
H20 0.017 -0.003 -0.014
H21 3.850 -0.976 -1.084
H22 -0.015 -0.031 -0.044
H23 -0.003 -0.003 -0.012
H24 0.007 -0.010 -0.011

C[Si](C)(C)[C@@H]1C=CCC[C@H]1OC(F)(F)F

Positions:
C1 2.414 -1.148 0.906
Si2 0.687 -1.518 0.293
C3 -0.065 -2.903 1.295
C4 0.746 -2.018 -1.506
C5 -0.383 0.028 0.573
C6 -1.832 -0.237 0.286
C7 -2.533 0.371 -0.675
C8 -1.947 1.419 -1.572
C9 -0.423 1.371 -1.565
C10 0.119 1.268 -0.152
O11 -0.348 2.468 0.542
C12 0.560 3.080 1.294
F13 1.595 3.555 0.581
F14 1.098 2.277 2.229
F15 -0.011 4.100 1.911
H16 2.399 -0.796 1.938
H17 3.034 -2.045 0.868
H18 2.906 -0.385 0.301
H19 -1.042 -3.190 0.904
H20 -0.227 -2.533 2.654
H21 0.576 -3.785 1.264
H22 1.309 -1.306 -2.112
H23 -0.257 -2.105 -1.926
H24 1.235 -2.988 -1.605
H25 -0.266 0.206 1.648
H26 -2.326 -0.971 0.912
H27 -3.582 0.128 -0.798
H28 -2.288 2.405 -1.248
H29 -2.311 1.287 -2.592
H30 -0.084 0.493 -2.116
H31 -0.004 2.251 -2.050
H32 1.209 1.304 -0.164

Forces:
C1 0.001 -0.018 -0.013
Si2 0.034 0.215 0.258
C3 -0.414 1.029 3.465
C4 -0.031 -0.077 0.009
C5 -0.018 0.006 -0.032
C6 0.014 -0.016 0.010
C7 -0.032 -0.009 0.008
C8 0.033 0.019 -0.016
C9 -0.026 -0.013 -0.002
C10 0.025 -0.017 -0.014
O11 0.007 0.000 0.007
C12 0.001 0.006 0.013
F13 -0.004 -0.004 -0.007
F14 0.002 -0.011 -0.007
F15 -0.009 0.014 0.006
H16 -0.012 -0.009 -0.013
H17 -0.001 0.008 0.002
H18 -0.004 -0.006 0.003
H19 -0.072 0.054 0.288
H20 0.505 -1.186 -4.274
H21 -0.010 0.010 0.299
H22 0.007 0.006 0.024
H23 -0.006 0.001 -0.008
H24 0.000 -0.006 -0.013
H25 0.003 -0.015 0.007
H26 0.004 0.001 0.002
H27 0.021 0.006 0.003
H28 -0.002 -0.007 -0.002
H29 -0.003 -0.001 0.000
H30 0.000 0.006 0.002
H31 0.001 0.013 -0.005
H32 -0.014 0.003 0.002